# Conformers (calculated, isolated molecules, atoms numbered as in the SMILES, hydrogens last, ±0.1 kcal/mol)

## CC#Cc1cc(CO)[nH]n1

conformer	shape	relative energy (kcal/mol)
1	C5-C6-C7-O8 -138°; C6-C7-O8-H17 64°	0.00
2	C5-C6-C7-O8 180°; C6-C7-O8-H17 178°	0.66
3	C5-C6-C7-O8 43°; C6-C7-O8-H17 48°	1.69

## C=C/C=C/N[C@@H](C=C)C(C)=O

conformer	shape	relative energy (kcal/mol)
1	C1-C2-C3-C4 -180°; C3-C4-N5-C6 -18°; C4-N5-C6-C7 85°; N5-C6-C7-C8 8°; N5-C6-C9-C10 -176°; hydrogen bond N5-H···O11 2.10 Å	0.00
2	C1-C2-C3-C4 179°; C3-C4-N5-C6 -13°; C4-N5-C6-C7 85°; N5-C6-C7-C8 -128°; N5-C6-C9-C10 172°	0.51
3	C1-C2-C3-C4 -180°; C3-C4-N5-C6 153°; C4-N5-C6-C7 75°; N5-C6-C7-C8 -122°; N5-C6-C9-C10 -172°	1.90
4	C1-C2-C3-C4 -31°; C3-C4-N5-C6 -19°; C4-N5-C6-C7 85°; N5-C6-C7-C8 9°; N5-C6-C9-C10 -177°; hydrogen bond N5-H···O11 2.10 Å	3.12
5	C1-C2-C3-C4 180°; C3-C4-N5-C6 -154°; C4-N5-C6-C7 173°; N5-C6-C7-C8 14°; N5-C6-C9-C10 -36°	3.62

## C=C/C=C\N[C@@H](C=C)C(C)=O

conformer	shape	relative energy (kcal/mol)
1	C1-C2-C3-C4 178°; C3-C4-N5-C6 155°; C4-N5-C6-C7 74°; N5-C6-C7-C8 -123°; N5-C6-C9-C10 -172°	0.00
2	C1-C2-C3-C4 -180°; C3-C4-N5-C6 158°; C4-N5-C6-C7 79°; N5-C6-C7-C8 11°; N5-C6-C9-C10 -174°	0.21
3	C1-C2-C3-C4 -178°; C3-C4-N5-C6 -157°; C4-N5-C6-C7 54°; N5-C6-C7-C8 -125°; N5-C6-C9-C10 158°	0.37
4	C1-C2-C3-C4 29°; C3-C4-N5-C6 151°; C4-N5-C6-C7 171°; N5-C6-C7-C8 -2°; N5-C6-C9-C10 -31°	1.83
5	C1-C2-C3-C4 178°; C3-C4-N5-C6 -159°; C4-N5-C6-C7 174°; N5-C6-C7-C8 -130°; N5-C6-C9-C10 -42°	2.27

## CN(C)[C@@H]1C[C@@H](C=O)CCC1=O

conformer	shape	relative energy (kcal/mol)
1	C1-N2-C4-C5 -59°; C5-C6-C7-O8 -3°	0.00
2	C1-N2-C4-C5 62°; C5-C6-C7-O8 131°	1.25
3	C1-N2-C4-C5 67°; C5-C6-C7-O8 -2°	1.79
4	C1-N2-C4-C5 -174°; C5-C6-C7-O8 135°	2.50
5	C1-N2-C4-C5 -173°; C5-C6-C7-O8 -6°	2.70

## CN(C)[C@@H]1C[C@H](C=O)CCC1=O

conformer	shape	relative energy (kcal/mol)
1	C1-N2-C4-C5 -166°; C5-C6-C7-O8 -123°	0.00
2	C1-N2-C4-C5 55°; C5-C6-C7-O8 -122°	1.17
3	C1-N2-C4-C5 -49°; C5-C6-C7-O8 1°	1.36
4	C1-N2-C4-C5 67°; C5-C6-C7-O8 -8°	2.94
5	C1-N2-C4-C5 -55°; C5-C6-C7-O8 -123°	3.25

## O=C(CB(O)O)OC(=O)Cc1cccs1

conformer	shape	relative energy (kcal/mol)
1	O1-C2-C3-B4 65°; C2-C3-B4-O5 56°; C3-B4-O5-H18 1°; C3-B4-O6-H19 -178°; O1-C2-O7-C8 -127°; hydrogen bond O5-H···O9 1.87 Å	0.00
2	O1-C2-C3-B4 -100°; C2-C3-B4-O5 110°; C3-B4-O5-H18 -4°; C3-B4-O6-H19 174°; O1-C2-O7-C8 15°	2.77
3	O1-C2-C3-B4 109°; C2-C3-B4-O5 -150°; C3-B4-O5-H18 4°; C3-B4-O6-H19 -1°; O1-C2-O7-C8 18°	3.77
4	O1-C2-C3-B4 -104°; C2-C3-B4-O5 -27°; C3-B4-O5-H18 0°; C3-B4-O6-H19 -3°; O1-C2-O7-C8 -14°	4.03
5	O1-C2-C3-B4 106°; C2-C3-B4-O5 -149°; C3-B4-O5-H18 4°; C3-B4-O6-H19 0°; O1-C2-O7-C8 21°	4.13